A distorted molecule: calculated positions (Å), displacements from the relaxed shape (Å), forces (eV/Å, ±0.009) and work on the way back, half of force times distance (eV); atoms in the order of the SMILES, hydrogens last

Cc1ccc(C/C(O)=C/S(C)(=O)=O)cc1

29
positions, displacements, forces, work
C 2.683 -2.755 -2.237 -0.015 -0.026 0.018 2.784 2.819 2.220 0.038
C 1.665 -2.219 -1.223 -0.040 0.033 0.010 4.595 -0.591 0.829 0.098
C 2.198 -1.799 0.087 0.076 0.047 0.053 -6.434 -0.222 -1.750 0.296
C 1.185 -1.396 1.005 -0.023 -0.020 0.034 2.314 0.648 -0.418 0.040
C -0.181 -1.285 0.624 -0.032 0.014 -0.042 2.086 -0.438 1.696 0.072
C -1.110 -0.780 1.658 0.019 -0.027 -0.004 -1.246 0.885 1.353 0.026
C -1.261 0.751 1.616 0.058 0.013 0.000 -4.095 -4.039 4.263 0.145
O -2.261 1.125 2.533 -0.010 -0.009 0.051 2.056 -4.123 -1.442 0.028
C -0.603 1.490 0.825 0.007 -0.056 0.028 2.409 4.014 -3.373 0.151
S -0.823 3.249 0.755 -0.018 -0.010 -0.001 0.884 2.243 1.589 0.020
C -1.635 3.639 -0.779 -0.030 0.054 0.005 0.885 -0.401 -0.782 0.026
O 0.504 3.908 0.689 0.029 0.012 -0.025 -2.368 -1.418 0.154 0.045
O -1.774 3.668 1.834 -0.031 0.045 0.033 1.610 -1.046 -1.742 0.077
C -0.534 -1.673 -0.622 0.035 0.037 -0.026 -1.520 -0.519 -1.528 0.016
C 0.375 -2.172 -1.577 0.029 0.009 -0.045 -1.856 0.677 0.812 0.042
H 3.071 -1.902 -2.862 -0.011 -0.010 -0.022 -0.232 -0.608 0.674 0.003
H 2.286 -3.390 -2.908 0.045 0.045 0.038 -1.549 -2.410 -2.070 0.128
H 3.612 -3.235 -1.767 0.065 -0.019 0.013 -1.459 0.659 -0.481 0.057
H 3.180 -1.927 0.309 0.009 -0.026 0.016 2.563 -0.132 0.658 -0.019
H 1.565 -1.004 1.981 0.011 0.060 0.032 -0.803 -0.548 -0.684 0.032
H -0.818 -1.004 2.750 0.011 -0.006 0.069 -0.243 0.031 -1.756 0.062
H -2.147 -1.176 1.514 -0.030 0.021 -0.004 0.808 0.267 0.170 0.010
H -2.290 2.026 2.444 0.002 -0.085 -0.014 -0.510 4.216 0.096 0.180
H 0.159 1.127 0.131 0.007 -0.017 -0.018 -0.324 0.044 0.365 0.005
H -2.577 3.073 -0.838 -0.002 -0.024 -0.049 0.147 0.698 0.118 0.011
H -1.671 4.764 -0.834 0.042 0.098 0.013 -0.297 -1.295 0.161 0.069
H -0.957 3.253 -1.583 0.016 0.033 0.006 -0.541 0.453 0.601 -0.005
H -1.590 -1.650 -0.902 0.031 0.015 -0.052 0.193 0.096 0.121 -0.001
H 0.019 -2.503 -2.547 0.022 0.001 -0.043 0.146 0.039 0.148 0.002

Sum of the work: 1.656 eV. Energy above the relaxed shape: 1.649 eV